Heats of reaction (computed, isolated molecules, 298.15 K, from a machine-learned potential, ±0.02 eV)

reaction: ΔH (eV)
- CCCC(Cl)C(F)F + O (water) ⇌ CCCC(O)C(F)F + Cl (hydrogen chloride): 0.173
- CCCC(Cl)C(F)F ⇌ CCCC=C(F)F + Cl (hydrogen chloride): 0.811
- CCCC(Cl)C(F)F ⇌ CCC=CC(F)F + Cl (hydrogen chloride): 0.597
- CCCC(Cl)C(F)F + ClCl (chlorine) ⇌ FC(F)C(Cl)CCCCl + Cl (hydrogen chloride): -1.242
- CCCC(Cl)C(F)F + C (methane) ⇌ CCCC (butane) + FC(F)CCl: 0.268
- CCCC(Cl)C(F)F + ClCl (chlorine) ⇌ CCCC(Cl)(Cl)C(F)F + Cl (hydrogen chloride): -1.127
- CCCC(Cl)C(F)F + C (methane) ⇌ CCCC(C)Cl + FCF: 0.239
- COCC(C)Cl + ClCl (chlorine) ⇌ COCC(C)(Cl)Cl + Cl (hydrogen chloride): -1.194
- COCC(C)Cl + ClCl (chlorine) ⇌ COCC(Cl)CCl + Cl (hydrogen chloride): -1.166
- COCC(C)Cl ⇌ C=CCOC + Cl (hydrogen chloride): 0.804
- COCC(C)Cl + C (methane) ⇌ CCCl (chloroethane) + CCOC: 0.217
- COCC(C)Cl ⇌ CC=COC + Cl (hydrogen chloride): 0.550
- COCC(C)Cl + O (water) ⇌ COCC(C)O + Cl (hydrogen chloride): 0.150
- COCC(C)Cl + C (methane) ⇌ CC (ethane) + COCCCl: 0.275
- COCC(Cl)CN ⇌ COCC=CN + Cl (hydrogen chloride): 0.462
- COCC(Cl)CN + O (water) ⇌ COCC(O)CN + Cl (hydrogen chloride): 0.153
- COCC(Cl)CN + ClCl (chlorine) ⇌ COC(Cl)C(Cl)CN + Cl (hydrogen chloride): -1.406
- COCC(Cl)CN + C (methane) ⇌ CC(Cl)CN + COC (dimethyl ether): 0.200
- COCC(Cl)CN + ClCl (chlorine) ⇌ COCC(Cl)(Cl)CN + Cl (hydrogen chloride): -1.231
- COCC(Cl)CN + C (methane) ⇌ CN (methylamine) + COCC(C)Cl: 0.217
- COCC(Cl)CN ⇌ COC=CCN + Cl (hydrogen chloride): 0.563
- CP(C)CC(Cl)CN + O (water) ⇌ CP(C)CC(O)CN + Cl (hydrogen chloride): 0.134
- CP(C)CC(Cl)CN ⇌ CP(C)C=CCN + Cl (hydrogen chloride): 0.690
- CP(C)CC(Cl)CN ⇌ CP(C)CC=CN + Cl (hydrogen chloride): 0.460
- CP(C)CC(Cl)CN + C (methane) ⇌ CC(Cl)CN + CP(C)C: 0.049
- CP(C)CC(Cl)CN + C (methane) ⇌ CCN (ethylamine) + CP(C)CCCl: 0.287
- CP(C)CC(Cl)CN + ClCl (chlorine) ⇌ CP(C)CC(Cl)C(N)Cl + Cl (hydrogen chloride): -1.449
- CP(C)CC(Cl)CN + ClCl (chlorine) ⇌ CP(C)CC(Cl)(Cl)CN + Cl (hydrogen chloride): -1.254
- CS(=O)C(Cl)CO + C (methane) ⇌ CC(Cl)S(C)=O + CO (methanol): 0.302
- CS(=O)C(Cl)CO ⇌ C=C(Cl)S(C)=O + O (water): 0.499
- CS(=O)C(Cl)CO + ClCl (chlorine) ⇌ CS(=O)C(Cl)(Cl)CO + Cl (hydrogen chloride): -1.095
- CS(=O)C(Cl)CO + ClCl (chlorine) ⇌ O=S(CCl)C(Cl)CO + Cl (hydrogen chloride): -0.993
- CS(=O)C(Cl)CO ⇌ CS(=O)C=CO + Cl (hydrogen chloride): 0.289
- CS(=O)C(Cl)CO ⇌ CS(=O)C(Cl)C=O + [H][H] (hydrogen): 1.072
- CS(=O)C(Cl)CO + O (water) ⇌ CS(=O)C(O)CO + Cl (hydrogen chloride): 0.027
- CS(=O)C(Cl)CO + C (methane) ⇌ CCO (ethanol) + CS(=O)CCl: 0.366
- CSC(C)Cl + ClCl (chlorine) ⇌ CSC(Cl)CCl + Cl (hydrogen chloride): -1.110
- CSC(C)Cl + ClCl (chlorine) ⇌ CSC(C)(Cl)Cl + Cl (hydrogen chloride): -1.150
- CSC(C)Cl + C (methane) ⇌ CC (ethane) + CSCCl: 0.262
- CSC(C)Cl + OO (hydrogen peroxide) ⇌ CC(Cl)S(C)=O + O (water): -2.224
- CSC(C)Cl + O (water) ⇌ CSC(C)O + Cl (hydrogen chloride): 0.128
- CSCC(C)Cl + O (water) ⇌ CSCC(C)O + Cl (hydrogen chloride): 0.142
- CSCC(C)Cl ⇌ CC=CSC + Cl (hydrogen chloride): 0.651
- CSCC(C)Cl + ClCl (chlorine) ⇌ CSC(Cl)C(C)Cl + Cl (hydrogen chloride): -1.197
- CSCC(C)Cl + C (methane) ⇌ CC(C)Cl + CSC (dimethyl sulfide): 0.128
- CSCC(C)Cl + ClCl (chlorine) ⇌ CC(Cl)CSCCl + Cl (hydrogen chloride): -1.174
- CSCC(C)Cl ⇌ C=CCSC + Cl (hydrogen chloride): 0.729
- CSCC(C)Cl + OO (hydrogen peroxide) ⇌ CC(Cl)CS(C)=O + O (water): -2.237
- CSCC(C)Cl + C (methane) ⇌ CCCl (chloroethane) + CCSC: 0.250
- ClCCCCl + ClCl (chlorine) ⇌ ClCCC(Cl)Cl + Cl (hydrogen chloride): -1.165
- ClCCCCl + O (water) ⇌ OCCCCl + Cl (hydrogen chloride): 0.261
- ClCCCCl + ClCl (chlorine) ⇌ ClCC(Cl)CCl + Cl (hydrogen chloride): -1.219
- ClCCCCl ⇌ C=CCCl + Cl (hydrogen chloride): 0.702
- ClCCCCl + C (methane) ⇌ CCCCl + CCl (chloromethane): 0.204
- ClCCCCl + C (methane) ⇌ 2 CCCl (chloroethane): 0.121
- ClCCc1cccs1 + ClCl (chlorine) ⇌ ClC(Cl)Cc1cccs1 + Cl (hydrogen chloride): -1.172
- ClCCc1cccs1 + O[N+](=O)[O-] (nitric acid) ⇌ O=[N+]([O-])c1csc(CCCl)c1 + O (water): -1.242
- ClCCc1cccs1 + O (water) ⇌ OCCc1cccs1 (2-(2-hydroxyethyl)thiophene) + Cl (hydrogen chloride): 0.210
- ClCCc1cccs1 + ClCl (chlorine) ⇌ ClCC(Cl)c1cccs1 + Cl (hydrogen chloride): -1.222
- ClCCc1cccs1 + O[N+](=O)[O-] (nitric acid) ⇌ O=[N+]([O-])c1ccsc1CCCl + O (water): -1.279
- ClCCc1cccs1 + C (methane) ⇌ CCCl (chloroethane) + Cc1cccs1 (2-methylthiophene): 0.103
- ClCCc1cccs1 + ClCl (chlorine) ⇌ ClCCc1cc(Cl)cs1 + Cl (hydrogen chloride): -1.195
- ClCCc1cccs1 ⇌ C=Cc1cccs1 (2-vinylthiophene) + Cl (hydrogen chloride): 0.504
- FC(F)(F)CC(S)Cl + C (methane) ⇌ CCC(S)Cl + FC(F)F (fluoroform): 0.219
- FC(F)(F)CC(S)Cl + ClCl (chlorine) ⇌ FC(F)(F)CC(S)(Cl)Cl + Cl (hydrogen chloride): -0.956
- FC(F)(F)CC(S)Cl + O (water) ⇌ OC(S)CC(F)(F)F + Cl (hydrogen chloride): 0.013
- FC(F)(F)CC(S)Cl ⇌ FC(F)(F)C=CS + Cl (hydrogen chloride): 0.509
- FC(F)(F)CC(S)Cl + C (methane) ⇌ CC(F)(F)F + CC(S)Cl: -0.127
- FC(F)(F)CC(S)Cl + ClCl (chlorine) ⇌ FC(F)(F)C(Cl)C(S)Cl + Cl (hydrogen chloride): -1.022
- FC(F)(F)OCCCl + ClCl (chlorine) ⇌ FC(F)(F)OC(Cl)CCl + Cl (hydrogen chloride): -1.221
- FC(F)(F)OCCCl + C (methane) ⇌ CCOC(F)(F)F + CCl (chloromethane): 0.074
- FC(F)(F)OCCCl ⇌ C=COC(F)(F)F + Cl (hydrogen chloride): 0.583
- FC(F)(F)OCCCl + C (methane) ⇌ CCCl (chloroethane) + COC(F)(F)F: 0.125
- FC(F)(F)OCCCl + ClCl (chlorine) ⇌ FC(F)(F)OCC(Cl)Cl + Cl (hydrogen chloride): -1.101
- FC(F)(F)OCCCl + O (water) ⇌ OCCOC(F)(F)F + Cl (hydrogen chloride): 0.163
- FCCC(Cl)C1CO1 + C (methane) ⇌ CC1CO1 (methyloxirane) + FCCCCl: 0.193
- FCCC(Cl)C1CO1 + O (water) ⇌ OC(CCF)C1CO1 + Cl (hydrogen chloride): 0.139
- FCCC(Cl)C1CO1 + C (methane) ⇌ CC(Cl)C1CO1 + CCF: 0.092
- FCCC(Cl)C1CO1 ⇌ FCCC=C1CO1 + Cl (hydrogen chloride): 0.974
- FCCC(Cl)C1CO1 ⇌ FCC=CC1CO1 + Cl (hydrogen chloride): 0.698
- FCCC(Cl)C1CO1 + ClCl (chlorine) ⇌ FCCC(Cl)C1(Cl)CO1 + Cl (hydrogen chloride): -1.300
- FCCC(Cl)C1CO1 + O (water) ⇌ OCC(O)C(Cl)CCF: -0.969
- FCCC(Cl)C1CO1 + ClCl (chlorine) ⇌ FCC(Cl)C(Cl)C1CO1 + Cl (hydrogen chloride): -1.168